Calculated conformers (isolated molecules, atoms numbered as in the SMILES, hydrogens last, machine-learned potential, ±0.1 kcal/mol):

FC(F)(F)O[C@H]1CC[C@H]2OCNCC[C@]23SCCCC[C@H]3CO1:

| conformer | shape | energy above the lowest (kcal/mol) |
| --- | --- | --- |
| 1 | F1-C2-O5-C6 85°; C2-O5-C6-C7 178° | 0.00 |
| 2 | F1-C2-O5-C6 175°; C2-O5-C6-C7 150° | 0.32 |
| 3 | F1-C2-O5-C6 176°; C2-O5-C6-C7 150° | 0.61 |
| 4 | F1-C2-O5-C6 65°; C2-O5-C6-C7 161° | 1.22 |
| 5 | F1-C2-O5-C6 -56°; C2-O5-C6-C7 161° | 1.23 |

FC(F)(F)O[C@H]1CC[C@H]2OCNCC[C@]23SCCCC[C@@H]3CO1:

| conformer | shape | energy above the lowest (kcal/mol) |
| --- | --- | --- |
| 1 | F1-C2-O5-C6 175°; C2-O5-C6-C7 152° | 0.00 |
| 2 | F1-C2-O5-C6 177°; C2-O5-C6-C7 153° | 2.88 |
| 3 | F1-C2-O5-C6 -64°; C2-O5-C6-C7 149° | 4.41 |
| 4 | F1-C2-O5-C6 -159°; C2-O5-C6-C7 179° | 5.27 |

FC(F)(F)O[C@H]1CC[C@H]2OCNCC[C@@]23SCCCC[C@H]3CO1:

| conformer | shape | energy above the lowest (kcal/mol) |
| --- | --- | --- |
| 1 | F1-C2-O5-C6 -179°; C2-O5-C6-C7 153° | 0.00 |
| 2 | F1-C2-O5-C6 78°; C2-O5-C6-C7 174° | 0.50 |
| 3 | F1-C2-O5-C6 -47°; C2-O5-C6-C7 168° | 1.49 |
| 4 | F1-C2-O5-C6 -66°; C2-O5-C6-C7 152° | 2.80 |

FC(F)(F)O[C@H]1CC[C@@H]2OCNCC[C@]23SCCCC[C@H]3CO1:

| conformer | shape | energy above the lowest (kcal/mol) |
| --- | --- | --- |
| 1 | F1-C2-O5-C6 -63°; C2-O5-C6-C7 149° | 0.00 |
| 2 | F1-C2-O5-C6 176°; C2-O5-C6-C7 152° | 1.76 |
| 3 | F1-C2-O5-C6 34°; C2-O5-C6-C7 64° | 2.87 |

FC(F)(F)O[C@H]1CC[C@H]2OCO[C@H]2S1:

| conformer | shape | energy above the lowest (kcal/mol) |
| --- | --- | --- |
| 1 | F1-C2-O5-C6 175°; C2-O5-C6-C7 143° | 0.00 |
| 2 | F1-C2-O5-C6 -62°; C2-O5-C6-C7 141°; O5 on C6 axial; O10 on C9 equatorial; O12 on C13 axial | 0.61 |
| 3 | F1-C2-O5-C6 59°; C2-O5-C6-C7 120°; O5 on C6 equatorial; O10 on C9 axial; O12 on C13 equatorial | 2.01 |

FC(F)(F)O[C@H]1CC[C@@H]2OCO[C@@H]2S1:

| conformer | shape | energy above the lowest (kcal/mol) |
| --- | --- | --- |
| 1 | F1-C2-O5-C6 57°; C2-O5-C6-C7 137°; O5 on C6 axial; O10 on C9 axial; O12 on C13 equatorial | 0.00 |
| 2 | F1-C2-O5-C6 61°; C2-O5-C6-C7 117°; O5 on C6 equatorial; O10 on C9 equatorial; O12 on C13 axial | 2.89 |
| 3 | F1-C2-O5-C6 77°; C2-O5-C6-C7 -55°; O5 on C6 axial; O10 on C9 axial; O12 on C13 equatorial | 4.14 |
| 4 | F1-C2-O5-C6 -178°; C2-O5-C6-C7 114° | 4.83 |
| 5 | F1-C2-O5-C6 -47°; C2-O5-C6-C7 -39°; O5 on C6 equatorial; O10 on C9 equatorial; O12 on C13 axial | 5.64 |